Calculated reaction energies (gas phase, 298.15 K, ±0.8 kcal/mol)

{"reaction": "O=CC1CC(C(=O)O)C(=O)O1 + OO = O=C(O)C1CC(C(=O)O)C(=O)O1 + O", "type": "oxidation of the C(=O)-H group with hydrogen peroxide", "heat_of_reaction_kcal_per_mol": -88.4, "gibbs_energy_of_reaction_kcal_per_mol": -86.8}
{"reaction": "O=CC1CC(C(=O)O)C(=O)O1 + C#N = N#CC(O)C1CC(C(=O)O)C(=O)O1", "type": "addition of hydrogen cyanide to the carbonyl group", "heat_of_reaction_kcal_per_mol": -15.0, "gibbs_energy_of_reaction_kcal_per_mol": -3.4}
{"reaction": "O=CC1CC(C(=O)O)C(=O)O1 + ClCl = O=CC1OC(=O)C(C(=O)O)C1Cl + Cl", "type": "chlorination of a saturated carbon", "heat_of_reaction_kcal_per_mol": -26.2, "gibbs_energy_of_reaction_kcal_per_mol": -25.6}
{"reaction": "O=CC1CC(C(=O)O)C(=O)O1 + C = CC1CC(C=O)OC1=O + O=CO", "type": "exchange of groups with methane", "heat_of_reaction_kcal_per_mol": 5.6, "gibbs_energy_of_reaction_kcal_per_mol": 3.0}
{"reaction": "O=CC1CC(C(=O)O)C(=O)O1 + CN = CNC(=O)C1CC(C=O)OC1=O + O", "type": "condensation of the acid with methylamine", "heat_of_reaction_kcal_per_mol": -10.9, "gibbs_energy_of_reaction_kcal_per_mol": -10.4}
{"reaction": "O=CC1CC(C(=O)O)C(=O)O1 + C = C=O + CC1CC(C(=O)O)C(=O)O1", "type": "exchange of groups with methane", "heat_of_reaction_kcal_per_mol": 4.3, "gibbs_energy_of_reaction_kcal_per_mol": 3.4}
{"reaction": "O=CC1CC(C(=O)O)C(=O)O1 + ClCl = O=CC1CC(Cl)(C(=O)O)C(=O)O1 + Cl", "type": "chlorination of a saturated carbon", "heat_of_reaction_kcal_per_mol": -23.3, "gibbs_energy_of_reaction_kcal_per_mol": -22.8}
{"reaction": "O=CC1CC(C(=O)O)C(=O)O1 + O = O=C(O)C1CC(C(O)O)OC1=O", "type": "hydration of the carbonyl group", "heat_of_reaction_kcal_per_mol": -11.8, "gibbs_energy_of_reaction_kcal_per_mol": -0.3}
{"reaction": "CCc1ncc(C(=O)OC)cn1 + ClCl = CCc1ncc(C(=O)OC)c(Cl)n1 + Cl", "type": "chlorination of the aromatic ring", "heat_of_reaction_kcal_per_mol": -26.4, "gibbs_energy_of_reaction_kcal_per_mol": -25.6}
{"reaction": "CCc1ncc(C(=O)OC)cn1 + ClCl = COC(=O)c1cnc(C(C)Cl)nc1 + Cl", "type": "chlorination of a saturated carbon", "heat_of_reaction_kcal_per_mol": -28.2, "gibbs_energy_of_reaction_kcal_per_mol": -27.3}
{"reaction": "CCc1ncc(C(=O)OC)cn1 + O = CCc1ncc(C(=O)O)cn1 + CO", "type": "hydrolysis of the C(=O)-O bond", "heat_of_reaction_kcal_per_mol": 5.2, "gibbs_energy_of_reaction_kcal_per_mol": 4.0}
{"reaction": "CCc1ncc(C(=O)OC)cn1 + C = CCc1ncc(C)cn1 + COC=O", "type": "exchange of groups with methane", "heat_of_reaction_kcal_per_mol": 8.6, "gibbs_energy_of_reaction_kcal_per_mol": 5.8}
{"reaction": "CCc1ncc(C(=O)OC)cn1 + C = CC + COC(=O)c1cnc(C)nc1", "type": "exchange of groups with methane", "heat_of_reaction_kcal_per_mol": 2.6, "gibbs_energy_of_reaction_kcal_per_mol": 1.2}
{"reaction": "CCc1ncc(C(=O)OC)cn1 + ClCl = CCc1ncc(C(=O)OCCl)cn1 + Cl", "type": "chlorination of a saturated carbon", "heat_of_reaction_kcal_per_mol": -27.6, "gibbs_energy_of_reaction_kcal_per_mol": -26.7}
{"reaction": "CCc1ncc(C(=O)OC)cn1 + O[N+](=O)[O-] = CCc1ncc(C(=O)OC)c([N+](=O)[O-])n1 + O", "type": "nitration of the aromatic ring with nitric acid", "heat_of_reaction_kcal_per_mol": -22.8, "gibbs_energy_of_reaction_kcal_per_mol": -21.3}
{"reaction": "CC(C)(C)CNc1cccc(Br)c1 + O[N+](=O)[O-] = CC(C)(C)CNc1ccc([N+](=O)[O-])c(Br)c1 + O", "type": "nitration of the aromatic ring with nitric acid", "heat_of_reaction_kcal_per_mol": -25.4, "gibbs_energy_of_reaction_kcal_per_mol": -23.6}
{"reaction": "CC(C)(C)CNc1cccc(Br)c1 + ClCl = CC(C)(C)CNc1cccc(Br)c1Cl + Cl", "type": "chlorination of the aromatic ring", "heat_of_reaction_kcal_per_mol": -28.7, "gibbs_energy_of_reaction_kcal_per_mol": -27.8}
{"reaction": "CC(C)(C)CNc1cccc(Br)c1 + C = CC(C)(C)C + CNc1cccc(Br)c1", "type": "exchange of groups with methane", "heat_of_reaction_kcal_per_mol": 3.7, "gibbs_energy_of_reaction_kcal_per_mol": 2.7}
{"reaction": "CC(C)(C)CNc1cccc(Br)c1 + ClCl = CC(C)(C)C(Cl)Nc1cccc(Br)c1 + Cl", "type": "chlorination of a saturated carbon", "heat_of_reaction_kcal_per_mol": -33.9, "gibbs_energy_of_reaction_kcal_per_mol": -32.9}
{"reaction": "CC(C)(C)CNc1cccc(Br)c1 + ClCl = CC(C)(C)CNc1cc(Cl)cc(Br)c1 + Cl", "type": "chlorination of the aromatic ring", "heat_of_reaction_kcal_per_mol": -29.2, "gibbs_energy_of_reaction_kcal_per_mol": -28.6}
{"reaction": "CC(C)(C)CNc1cccc(Br)c1 + O[N+](=O)[O-] = CC(C)(C)CNc1cc(Br)cc([N+](=O)[O-])c1 + O", "type": "nitration of the aromatic ring with nitric acid", "heat_of_reaction_kcal_per_mol": -30.2, "gibbs_energy_of_reaction_kcal_per_mol": -28.7}
{"reaction": "CC(C)(C)CNc1cccc(Br)c1 + Cl = CC(C)(C)CNc1cccc(Cl)c1 + Br", "type": "exchange of bromine for chlorine", "heat_of_reaction_kcal_per_mol": 1.1, "gibbs_energy_of_reaction_kcal_per_mol": 1.0}
{"reaction": "CC(C)(C)CNc1cccc(Br)c1 + ClCl = CC(C)(CCl)CNc1cccc(Br)c1 + Cl", "type": "chlorination of a saturated carbon", "heat_of_reaction_kcal_per_mol": -28.8, "gibbs_energy_of_reaction_kcal_per_mol": -27.6}
{"reaction": "COC1CC(C(C)C)CCC1(Cl)B(O)OCO = COC1CC(C(C)C)CCC1(Cl)B(O)OC=O + [H][H]", "type": "loss of hydrogen from the alcohol", "heat_of_reaction_kcal_per_mol": 10.8, "gibbs_energy_of_reaction_kcal_per_mol": 1.8}
{"reaction": "COC1CC(C(C)C)CCC1(Cl)B(O)OCO + ClCl = COC1CC(C(C)C)CCC1(Cl)B(O)OC(O)Cl + Cl", "type": "chlorination of a saturated carbon", "heat_of_reaction_kcal_per_mol": -24.4, "gibbs_energy_of_reaction_kcal_per_mol": -23.7}
{"reaction": "COC1CC(C(C)C)CCC1(Cl)B(O)OCO + O = COC1CC(C(C)C)CCC1(O)B(O)OCO + Cl", "type": "exchange of chlorine for hydroxyl", "heat_of_reaction_kcal_per_mol": 8.2, "gibbs_energy_of_reaction_kcal_per_mol": 8.5}
{"reaction": "COC1CC(C(C)C)CCC1(Cl)B(O)OCO = COC1=C(B(O)OCO)CCC(C(C)C)C1 + Cl", "type": "loss of hydrogen chloride", "heat_of_reaction_kcal_per_mol": 17.4, "gibbs_energy_of_reaction_kcal_per_mol": 5.8}
{"reaction": "COC1CC(C(C)C)CCC1(Cl)B(O)OCO + C = CC + CCC1CCC(Cl)(B(O)OCO)C(OC)C1", "type": "exchange of groups with methane", "heat_of_reaction_kcal_per_mol": 6.1, "gibbs_energy_of_reaction_kcal_per_mol": 5.3}
{"reaction": "COC1CC(C(C)C)CCC1(Cl)B(O)OCO + ClCl = COC1CC(Cl)(C(C)C)CCC1(Cl)B(O)OCO + Cl", "type": "chlorination of a saturated carbon", "heat_of_reaction_kcal_per_mol": -30.9, "gibbs_energy_of_reaction_kcal_per_mol": -30.4}
{"reaction": "COC1CC(C(C)C)CCC1(Cl)B(O)OCO = COC1CC(C(C)C)CC=C1B(O)OCO + Cl", "type": "loss of hydrogen chloride", "heat_of_reaction_kcal_per_mol": 19.0, "gibbs_energy_of_reaction_kcal_per_mol": 7.1}
{"reaction": "COC1CC(C(C)C)CCC1(Cl)B(O)OCO + C = CCC + COC1CC(C)CCC1(Cl)B(O)OCO", "type": "exchange of groups with methane", "heat_of_reaction_kcal_per_mol": 4.1, "gibbs_energy_of_reaction_kcal_per_mol": 1.8}